Conformers, computed (gas phase, atoms numbered as in the SMILES, hydrogens last, ±0.1 kcal/mol):

**C[Si](C)(C)[C@H]1C[C@H]2CCNC[C@@H]2N[C@H]1CCc1nccnn1**

conformer	shape	energy above the lowest (kcal/mol)
1	C1-Si2-C5-C6 73°; N13-C14-C15-C16 -49°; C14-C15-C16-C17 -55°; C15-C16-C17-N18 -68°; Si2 on C5 equatorial; C8 on C7 equatorial; C11 on C12 equatorial; C15 on C14 axial; C6 on C7 equatorial; N13 on C12 equatorial	0.00
2	C1-Si2-C5-C6 -169°; N13-C14-C15-C16 -52°; C14-C15-C16-C17 86°; C15-C16-C17-N18 66°; Si2 on C5 equatorial; C8 on C7 equatorial; C11 on C12 equatorial; C15 on C14 axial; C6 on C7 equatorial; N13 on C12 equatorial	0.31
3	C1-Si2-C5-C6 -169°; N13-C14-C15-C16 -52°; C14-C15-C16-C17 -177°; C15-C16-C17-N18 -84°; Si2 on C5 equatorial; C8 on C7 equatorial; C11 on C12 equatorial; C15 on C14 axial; C6 on C7 equatorial; N13 on C12 equatorial	1.68
4	C1-Si2-C5-C6 59°; N13-C14-C15-C16 -126°; C14-C15-C16-C17 180°; C15-C16-C17-N18 -74°; Si2 on C5 equatorial; C8 on C7 equatorial; C11 on C12 equatorial; C15 on C14 axial; C6 on C7 equatorial; N13 on C12 equatorial	3.90

**C[Si](C)(C)[C@H]1C[C@H]2CN(C(=O)Oc3ccccc3)C[C@H]2CCN1**

conformer	shape	energy above the lowest (kcal/mol)
1	C1-Si2-C5-C6 70°; C8-N9-C10-O11 178°; N9-C10-O12-C13 -178°; C10-O12-C13-C14 -131°	0.00
2	C1-Si2-C5-C6 72°; C8-N9-C10-O11 1°; N9-C10-O12-C13 -175°; C10-O12-C13-C14 53°	0.13
3	C1-Si2-C5-C6 -51°; C8-N9-C10-O11 3°; N9-C10-O12-C13 178°; C10-O12-C13-C14 -59°	0.13
4	C1-Si2-C5-C6 -67°; C8-N9-C10-O11 -180°; N9-C10-O12-C13 -177°; C10-O12-C13-C14 55°	0.29
5	C1-Si2-C5-C6 45°; C8-N9-C10-O11 -178°; N9-C10-O12-C13 178°; C10-O12-C13-C14 -57°	0.47

**C[Si](C)(C)[C@H]1C[C@H]2CN(C(=O)Oc3ccccc3)C[C@@H]2CCN1**

conformer	shape	energy above the lowest (kcal/mol)
1	C1-Si2-C5-C6 68°; C8-N9-C10-O11 4°; N9-C10-O12-C13 -176°; C10-O12-C13-C14 -130°	0.00
2	C1-Si2-C5-C6 67°; C8-N9-C10-O11 179°; N9-C10-O12-C13 -177°; C10-O12-C13-C14 55°	0.02
3	C1-Si2-C5-C6 -76°; C8-N9-C10-O11 3°; N9-C10-O12-C13 -177°; C10-O12-C13-C14 56°	0.81

**C[Si](C)(C)[C@H]1C[C@@H]2CN(C(=O)Oc3ccccc3)C[C@H]2CCN1**

conformer	shape	energy above the lowest (kcal/mol)
1	C1-Si2-C5-C6 45°; C8-N9-C10-O11 -176°; N9-C10-O12-C13 178°; C10-O12-C13-C14 -52°	0.00
2	C1-Si2-C5-C6 -75°; C8-N9-C10-O11 -1°; N9-C10-O12-C13 -178°; C10-O12-C13-C14 -128°	0.03
3	C1-Si2-C5-C6 165°; C8-N9-C10-O11 1°; N9-C10-O12-C13 178°; C10-O12-C13-C14 -126°	0.10
4	C1-Si2-C5-C6 -43°; C8-N9-C10-O11 -2°; N9-C10-O12-C13 176°; C10-O12-C13-C14 -60°	2.38
5	C1-Si2-C5-C6 -40°; C8-N9-C10-O11 -178°; N9-C10-O12-C13 -177°; C10-O12-C13-C14 58°	2.39

**C[Si](C)(C)[C@H]1C[C@H]2NCN[C@H]2N1**

conformer	shape	energy above the lowest (kcal/mol)
1	C1-Si2-C5-C6 174°	0.00
2	C1-Si2-C5-C6 68°	1.19
3	C1-Si2-C5-C6 -70°	1.37
4	C1-Si2-C5-C6 -48°	1.88
5	C1-Si2-C5-C6 58°	4.68

**C[Si](C)(C)[C@H]1C[C@@H]2NCN[C@@H]2N1**

conformer	shape	energy above the lowest (kcal/mol)
1	C1-Si2-C5-C6 69°	0.00
2	C1-Si2-C5-C6 -67°	1.36
3	C1-Si2-C5-C6 -69°	3.34
4	C1-Si2-C5-C6 -67°	3.35
5	C1-Si2-C5-C6 177°	3.67